A distorted molecule, calculated positions (Å) and forces (eV/Å, ±0.009). Atoms in the order of the SMILES, hydrogens last

C=C[C@@H](N/C=C/C1CC1)S(C)(=O)=O:

Energy above the relaxed shape: 0.153 eV

atom x y z Fx Fy Fz
C1 -2.008 1.176 -3.044 -0.001 0.006 -0.008
C2 -1.088 1.913 -2.430 -0.008 0.011 -0.002
C3 -0.302 1.433 -1.243 0.000 -0.014 -0.022
N4 -0.488 0.047 -0.950 -0.011 0.007 -0.017
C5 -0.303 -0.413 0.355 0.002 0.024 0.020
C6 0.185 -1.612 0.689 0.001 -0.005 0.018
C7 0.238 -2.131 2.075 -0.027 0.042 -0.038
C8 -0.691 -1.623 3.139 -0.008 0.033 -0.016
C9 -0.869 -3.013 2.595 -0.958 2.859 -2.192
S10 1.453 1.802 -1.597 0.008 0.025 0.012
C11 2.269 1.560 -0.049 0.019 -0.031 -0.010
O12 1.916 0.789 -2.505 0.003 -0.015 -0.008
O13 1.562 3.190 -1.946 -0.005 -0.003 0.004
H14 -2.547 1.569 -3.893 0.002 0.002 0.001
H15 -2.247 0.178 -2.707 0.000 -0.012 0.005
H16 -0.855 2.914 -2.769 0.001 -0.003 0.004
H17 -0.545 2.033 -0.362 0.003 -0.001 0.008
H18 -0.097 -0.551 -1.665 0.000 0.000 0.002
H19 -0.649 0.276 1.116 0.001 -0.008 -0.005
H20 0.544 -2.269 -0.097 0.006 -0.009 -0.008
H21 1.228 -2.406 2.418 0.004 -0.009 0.007
H22 -0.298 -1.515 4.139 -0.010 -0.011 -0.012
H23 -1.431 -0.888 2.862 0.014 0.002 0.003
H24 -1.707 -3.180 1.936 -0.004 0.059 -0.031
H25 -0.622 -3.781 3.175 0.981 -2.978 2.270
H26 2.129 0.534 0.281 -0.004 0.013 -0.003
H27 3.320 1.762 -0.248 -0.001 0.001 -0.003
H28 1.881 2.271 0.674 -0.010 0.014 0.015